Conformers, calculated (isolated molecules, atoms numbered as in the SMILES, hydrogens last, ±0.4 kJ/mol):

**COC(=O)[C@H](CO)CSC**

conformer: shape | relative energy (kJ/mol)
1: C1-O2-C3-O4 4°; O2-C3-C5-C6 -130°; C3-C5-C6-O7 -65°; C5-C6-O7-H17 50°; C3-C5-C8-S9 -52°; hydrogen bond O7-H···O4 2.04 Å | 0.00
2: C1-O2-C3-O4 4°; O2-C3-C5-C6 -176°; C3-C5-C6-O7 -58°; C5-C6-O7-H17 60°; C3-C5-C8-S9 45°; hydrogen bond O7-H···O4 2.07 Å | 6.31
3: C1-O2-C3-O4 -2°; O2-C3-C5-C6 -58°; C3-C5-C6-O7 -70°; C5-C6-O7-H17 -78°; C3-C5-C8-S9 174° | 8.95
4: C1-O2-C3-O4 0°; O2-C3-C5-C6 44°; C3-C5-C6-O7 -73°; C5-C6-O7-H17 57°; C3-C5-C8-S9 -171° | 9.10
5: C1-O2-C3-O4 -1°; O2-C3-C5-C6 -132°; C3-C5-C6-O7 66°; C5-C6-O7-H17 -172°; C3-C5-C8-S9 -172° | 11.61

**Oc1cscc1F**

1: H8-O1-C2-C3 -180° | 0.00
2: H8-O1-C2-C3 -2° | 7.03